Relaxed molecules: calculated positions (bohr); atoms in the order of the SMILES, hydrogens last

CSc1ccc(-c2ccccc2)[nH]1

atom,x (bohr),y (bohr),z (bohr)
C1,7.122,2.848,3.578
S2,6.658,3.298,0.215
C3,4.419,0.972,-0.408
C4,4.691,-1.508,-1.158
C5,2.239,-2.536,-1.436
C6,0.514,-0.659,-0.855
C7,-2.244,-0.699,-0.834
C8,-3.637,1.022,0.608
C9,-6.261,0.968,0.600
C10,-7.543,-0.822,-0.832
C11,-6.175,-2.554,-2.264
C12,-3.554,-2.486,-2.274
N13,1.872,1.447,-0.217
H14,7.853,0.966,3.945
H15,5.367,3.142,4.602
H16,8.503,4.251,4.171
H17,6.468,-2.450,-1.451
H18,1.773,-4.449,-1.950
H19,-2.669,2.389,1.785
H20,-7.303,2.314,1.728
H21,-9.584,-0.868,-0.835
H22,-7.154,-3.948,-3.390
H23,-2.503,-3.806,-3.428
H24,1.152,3.172,0.103

COC/C(=C/CN)C1CC1

atom,x (bohr),y (bohr),z (bohr)
C1,3.359,-0.699,4.885
O2,1.364,1.067,4.856
C3,-0.777,0.164,3.524
C4,-0.297,-0.090,0.730
C5,-0.540,-2.344,-0.391
C6,-0.060,-2.962,-3.106
N7,-2.334,-4.098,-4.208
C8,0.529,2.276,-0.560
C9,-0.692,3.185,-2.958
C10,-1.178,4.550,-0.516
H11,4.099,-1.055,2.990
H12,4.845,0.097,6.056
H13,2.744,-2.500,5.695
H14,-2.249,1.561,3.874
H15,-1.386,-1.654,4.304
H16,-1.162,-3.931,0.751
H17,0.629,-1.298,-4.111
H18,1.430,-4.389,-3.191
H19,-3.744,-2.807,-4.265
H20,-2.002,-4.642,-6.009
H21,2.519,2.708,-0.358
H22,-2.224,2.071,-3.716
H23,0.488,4.089,-4.358
H24,-0.330,6.382,-0.235
H25,-3.026,4.316,0.321

C4=C5 E: C3 and C6 on opposite sides